Enthalpies of isomers (computed, gas phase, 298.15 K):

C6H9NO3S (±0.5 kcal/mol)

isomer                                  ΔH relative to the lowest isomer listed (kcal/mol)
CS(=O)(=O)c1ccc(CN)o1                   29.1
CCc1coc(S(C)(=O)=O)n1                   25.2
CS(=O)(=O)c1ccc(CO)[nH]1                16.4
C#C[C@@H]1OCC[C@H]1S(N)(=O)=O           53.8
CS(=O)(=O)c1cocc1CN                     27.1
CCc1cc(S(C)(=O)=O)no1                   43.6
O=[N+]([O-])[C@@H]1CC[C@H]2OCS[C@@H]12  65.9
CCc1cc(S(C)(=O)=O)on1                   46.2
COC(=O)[C@@]1(C(N)=O)C[C@H]1S           0.0
CCc1nc(S(C)(=O)=O)co1                   17.5
COC(=O)[C@@H]1C[C@@H](/C=N/O)S1         48.5
C[S@@](=O)c1cc(CCO)on1                  58.6

C10H21N3O2Si (±0.3 kcal/mol)

isomer                                    ΔH relative to the lowest isomer listed (kcal/mol)
C[Si](C)(C)[C@@]1(C=O)CNNCC[C@H]1/C=N\O   0.8
C[Si](C)(C)[C@@]1(C=O)CNNCC[C@@H]1/C=N\O  0.0
C[Si](C)(C)[C@@]1(C=O)CNNCC[C@H]1/C=N/O   0.2
C[Si](C)(C)[C@@]1(C=O)CNNCC[C@@H]1/C=N/O  1.4

C8H12O2S (±0.2 kcal/mol)

isomer                       ΔH relative to the lowest isomer listed (kcal/mol)
C=C(C)[C@@H](O)/C=C\C(=O)SC  1.2
C=C(C)[C@@H](O)/C=C/C(=O)SC  0.0

C9H15NO2 (±0.2 kcal/mol)

isomer                           ΔH relative to the lowest isomer listed (kcal/mol)
CN(C)[C@@H]1C[C@@H](C2CC2)OC1=O  0.5
CN(C)[C@@H]1C[C@H](C2CC2)OC1=O   0.0